Computed geometry and vibrations of CC(=O)CC[C@](N)([SiH3])C#N, C6H12N2OSi (gas phase, Å, at the energy minimum)

22
CC(=O)CC[C@](N)([SiH3])C#N C6H12N2OSi
H 0.0713 1.2807 -1.2617
H 1.9858 -1.0891 0.6158
C 1.5693 2.6953 0.5132
H 1.0709 3.5706 0.0985
C -0.0480 -1.1859 -1.7538
H -2.4287 -2.0925 -0.9332
N 0.4208 -1.1298 -2.8123
H -1.6036 0.0381 0.9864
H -1.2973 -3.2063 -0.5583
N -1.6646 -2.2992 -0.2999
O 0.6042 0.9534 1.8170
Si 0.7432 -1.8533 0.8036
H 0.9861 -3.2521 0.3886
H 2.1025 2.9548 1.4220
H 2.2810 2.3439 -0.2357
C -1.2869 0.0811 -0.0547
C -0.6264 -1.2649 -0.4002
C 0.5839 1.5936 0.7873
C -0.4361 1.3179 -0.2941
H -1.0792 2.2014 -0.3395
H 0.2394 -1.8162 2.1803
H -2.1878 0.1585 -0.6693

Vibrational wavenumbers, cm⁻¹: 19, 42, 103, 112, 128, 154, 198, 250, 278, 290, 300, 318, 341, 456, 470, 483, 574, 587, 615, 654, 674, 773, 824, 848, 898, 926, 952, 969, 978, 983, 1027, 1090, 1114, 1134, 1201, 1236, 1258, 1325, 1381, 1390, 1414, 1459, 1474, 1483, 1486, 1660, 1773, 2237, 2255, 2281, 2312, 3028, 3036, 3044, 3071, 3110, 3115, 3166, 3481, 3574
Zero-point energy: 453.5 kJ/mol
Entropy at 298.15 K (vibrations below 60 cm^-1 counted as 60): 457.8 J/(mol K)
Rotational constants (GHz): 1.573, 0.811, 0.711